Calculated positions (bohr), relaxed molecules. Atoms in the order of the SMILES, hydrogens last

14
C4H5F3O2
C -4.580 0.920 -1.520
O -2.482 -0.724 -1.028
C -0.441 0.444 -0.094
O -0.313 2.670 0.319
C 1.631 -1.467 0.342
C 4.015 -0.349 1.419
F 5.737 -2.184 1.742
F 5.040 1.371 -0.106
F 3.639 0.721 3.666
H -5.194 1.822 0.219
H -6.053 -0.282 -2.277
H -4.045 2.364 -2.878
H 2.093 -2.386 -1.438
H 0.954 -2.920 1.631

Bonds of each atom but hydrogen, with their lengths:
C1: O2 2.710, H10 2.053, H11 2.046, H12 2.053
O2: C1 2.710, C3 2.530
C3: O2 2.530, O4 2.268, C5 2.852
O4: C3 2.268
C5: C3 2.852, C6 2.845, H13 2.056, H14 2.057
C6: C5 2.845, F7 2.537, F8 2.517, F9 2.517
F7: C6 2.537
F8: C6 2.517
F9: C6 2.517

Double bond: C3=O4

SMILES: COC(=O)CC(F)(F)F

---

23
C11H8ClF3
C 0.544 -0.672 -3.991
C 0.937 0.052 -1.599
C 2.254 2.442 -1.016
C 1.642 4.767 -1.778
C -0.642 5.468 -3.288
F -1.201 7.909 -2.904
F -2.694 4.134 -2.683
F -0.279 5.189 -5.784
C 0.183 -1.514 0.593
C -0.588 -0.363 2.839
C -1.361 -1.792 4.900
C -1.344 -4.408 4.717
Cl -2.292 -6.210 7.276
C -0.560 -5.603 2.517
C 0.204 -4.153 0.471
H 1.168 0.479 -5.554
H -0.427 -2.417 -4.416
H 3.904 2.270 0.190
H 2.820 6.359 -1.283
H -0.623 1.677 2.967
H -1.975 -0.896 6.628
H -0.529 -7.641 2.425
H 0.864 -5.080 -1.225

Bonds of each atom but hydrogen, with their lengths:
C1: C2 2.530, H16 2.039, H17 2.042
C2: C1 2.530, C3 2.790, C9 2.797
C3: C2 2.790, C4 2.522, H18 2.051
C4: C3 2.522, C5 2.826, H19 2.041
C5: C4 2.826, F6 2.533, F7 2.521, F8 2.538
F6: C5 2.533
F7: C5 2.521
F8: C5 2.538
C9: C2 2.797, C10 2.639, C15 2.642
C10: C9 2.639, C11 2.624, H20 2.044
C11: C10 2.624, C12 2.622, H21 2.041
C12: C11 2.622, Cl13 3.270, C14 2.623
Cl13: C12 3.270
C14: C12 2.623, C15 2.622, H22 2.040
C15: C9 2.642, C14 2.622, H23 2.042

Double bonds: C1=C2, C3=C4
Aromatic bonds: C9:C10, C9:C15, C10:C11, C11:C12, C12:C14, C14:C15

SMILES: C=C(/C=C\C(F)(F)F)c1ccc(Cl)cc1